Bond lengths and angles, computed (gas phase, atoms numbered as in the SMILES, hydrogens last)

O=[N+]([O-])CS(=O)(=O)c1ccccc1:

bond,length (Å)
O1=N2,1.223
N2-O3,1.217
N2-C4,1.484
C4-S5,1.804
S5=O6,1.428
S5=O7,1.430
S5-C8,1.753
C8:C9,1.391
C9:C10,1.389
C10:C11,1.391
C11:C12,1.392
C12:C13,1.389
C13:C8,1.392
C4-H14,1.085
C4-H15,1.085
C9-H16,1.080
C10-H17,1.080
C11-H18,1.081
C12-H19,1.080
C13-H20,1.081

angle,value (degrees)
O1-N2-O3,126.2
O1-N2-C4,116.4
O3-N2-C4,117.4
N2-C4-S5,111.5
C4-S5-O6,106.9
C4-S5-O7,103.2
C4-S5-C8,105.1
O6-S5-O7,122.1
O6-S5-C8,109.1
O7-S5-C8,109.0
S5-C8-C9,119.2
S5-C8-C13,118.8
C9-C8-C13,122.0
C8-C9-C10,118.6

CCOc1cc[nH]c1B(O)O:

bond,length (Å)
C1-C2,1.507
C2-O3,1.422
O3-C4,1.363
C4:C5,1.413
C5:C6,1.384
C6:N7,1.353
N7:C8,1.380
C8-B9,1.533
B9-O10,1.368
B9-O11,1.364
C8:C4,1.386
C1-H12,1.088
C1-H13,1.088
C1-H14,1.089
C2-H15,1.093
C2-H16,1.093
C5-H17,1.075
C6-H18,1.075
N7-H19,1.003
O10-H20,0.959
O11-H21,0.963

angle,value (degrees)
C1-C2-O3,107.6
C2-O3-C4,115.4
O3-C4-C5,129.3
O3-C4-C8,121.2
C5-C4-C8,109.5
C4-C5-C6,105.7
C5-C6-N7,108.6
C6-N7-C8,110.9
N7-C8-B9,125.7
N7-C8-C4,105.3
B9-C8-C4,129.0
C8-B9-O10,118.9
C8-B9-O11,121.5
O10-B9-O11,119.6

N#Cc1ccc(CN=C=O)cc1:

bond,length (Å)
N1#C2,1.158
C2-C3,1.435
C3:C4,1.396
C4:C5,1.387
C5:C6,1.394
C6-C7,1.504
C7-N8,1.453
N8=C9,1.207
C9=O10,1.169
C6:C11,1.394
C11:C12,1.387
C12:C3,1.396
C4-H13,1.080
C5-H14,1.082
C7-H15,1.088
C7-H16,1.089
C11-H17,1.082
C12-H18,1.080

angle,value (degrees)
N1-C2-C3,179.8
C2-C3-C4,119.8
C2-C3-C12,119.9
C4-C3-C12,120.3
C3-C4-C5,119.6
C4-C5-C6,120.6
C5-C6-C7,120.4
C5-C6-C11,119.4
C7-C6-C11,120.2
C6-C7-N8,112.4
C7-N8-C9,132.6
N8-C9-O10,173.4
C6-C11-C12,120.6
C11-C12-C3,119.5

C=C[C@@H](N/C=C/CC(=O)O)c1ccncc1:

bond,length (Å)
C1=C2,1.331
C2-C3,1.502
C3-N4,1.452
N4-C5,1.390
C5=C6,1.338
C6-C7,1.492
C7-C8,1.509
C8=O9,1.201
C8-O10,1.352
C3-C11,1.518
C11:C12,1.392
C12:C13,1.387
C13:N14,1.337
N14:C15,1.334
C15:C16,1.391
C16:C11,1.387
C1-H17,1.082
C1-H18,1.080
C2-H19,1.085
C3-H20,1.099
N4-H21,1.007
C5-H22,1.084
C6-H23,1.081
C7-H24,1.093
C7-H25,1.091
O10-H26,0.965
C12-H27,1.082
C13-H28,1.083
C15-H29,1.082
C16-H30,1.080

angle,value (degrees)
C1-C2-C3,123.6
C2-C3-N4,108.7
C2-C3-C11,109.4
N4-C3-C11,112.2
C3-N4-C5,119.3
N4-C5-C6,126.7
C5-C6-C7,121.7
C6-C7-C8,112.9
C7-C8-O9,126.4
C7-C8-O10,111.0
O9-C8-O10,122.6
C3-C11-C12,119.5
C3-C11-C16,122.8
C12-C11-C16,117.7

CS(=O)(=O)c1ccc(CN)[nH]1:

bond,length (Å)
C1-S2,1.767
S2=O3,1.430
S2=O4,1.436
S2-C5,1.731
C5:C6,1.378
C6:C7,1.415
C7:C8,1.382
C8-C9,1.493
C9-N10,1.462
C8:N11,1.359
N11:C5,1.369
C1-H12,1.088
C1-H13,1.086
C1-H14,1.086
C6-H15,1.076
C7-H16,1.077
C9-H17,1.091
C9-H18,1.094
N10-H19,1.010
N10-H20,1.012
N11-H21,1.007

angle,value (degrees)
C1-S2-O3,107.4
C1-S2-O4,107.4
C1-S2-C5,104.5
O3-S2-O4,121.3
O3-S2-C5,108.6
O4-S2-C5,106.5
S2-C5-C6,131.1
S2-C5-N11,120.4
C6-C5-N11,108.5
C5-C6-C7,106.5
C6-C7-C8,107.6
C7-C8-C9,131.8
C7-C8-N11,108.0
C9-C8-N11,120.2

N#C[C@@H]1C[C@H](C(=O)O)CCC1=O:

bond,length (Å)
N1#C2,1.157
C2-C3,1.464
C3-C4,1.542
C4-C5,1.533
C5-C6,1.516
C6=O7,1.202
C6-O8,1.345
C5-C9,1.526
C9-C10,1.535
C10-C11,1.503
C11=O12,1.206
C11-C3,1.537
C3-H13,1.089
C4-H14,1.091
C4-H15,1.088
C5-H16,1.093
O8-H17,0.966
C9-H18,1.092
C9-H19,1.088
C10-H20,1.087
C10-H21,1.092

angle,value (degrees)
N1-C2-C3,178.9
C2-C3-C4,111.7
C2-C3-C11,110.0
C4-C3-C11,109.3
C3-C4-C5,112.9
C4-C5-C6,113.1
C4-C5-C9,111.5
C6-C5-C9,111.2
C5-C6-O7,125.3
C5-C6-O8,111.6
O7-C6-O8,123.1
C5-C9-C10,112.2
C9-C10-C11,109.9
C10-C11-O12,124.6